Conformers, computed (isolated molecules, atoms numbered as in the SMILES, hydrogens last, machine-learned potential, ±0.4 kJ/mol)

O=C1C[C@H](Br)CCN1[N+](=O)[O-]

| conformer | shape | ΔE (kJ/mol) |
| --- | --- | --- |
| 1 | C7-N8-N9-O10 -13° | 0.00 |
| 2 | C7-N8-N9-O10 -164° | 1.56 |
| 3 | C7-N8-N9-O10 -14° | 15.15 |
| 4 | C7-N8-N9-O10 14° | 18.00 |

OCCc1ccn[nH]1

| conformer | shape | ΔE (kJ/mol) |
| --- | --- | --- |
| 1 | H9-O1-C2-C3 177°; O1-C2-C3-C4 -66°; C2-C3-C4-C5 -131°; hydrogen bond N8-H···O1 2.24 Å | 0.00 |
| 2 | H9-O1-C2-C3 72°; O1-C2-C3-C4 -60°; C2-C3-C4-C5 -91° | 4.07 |
| 3 | H9-O1-C2-C3 -178°; O1-C2-C3-C4 -178°; C2-C3-C4-C5 -82° | 10.42 |
| 4 | H9-O1-C2-C3 67°; O1-C2-C3-C4 178°; C2-C3-C4-C5 -80° | 12.48 |
| 5 | H9-O1-C2-C3 -171°; O1-C2-C3-C4 69°; C2-C3-C4-C5 -65° | 12.77 |